Calculated conformers (gas phase, atoms numbered as in the SMILES, hydrogens last, ±0.4 kJ/mol):

**CC[C@@]1(C(F)(F)F)C[C@@H]2[C@H](C#N)CO[C@@H]2C[C@H]1COC**

| conformer | shape | relative energy (kJ/mol) |
| --- | --- | --- |
| 1 | C1-C2-C3-C4 -64°; C2-C3-C4-F5 -44°; C16-C17-C18-O19 -56°; C17-C18-O19-C20 -178°; C2 on C3 axial; C4 on C3 equatorial; C10 on C9 equatorial; O14 on C15 axial; C18 on C17 equatorial | 0.0 |
| 2 | C1-C2-C3-C4 -65°; C2-C3-C4-F5 71°; C16-C17-C18-O19 -145°; C17-C18-O19-C20 -172°; C2 on C3 axial; C4 on C3 equatorial; C10 on C9 equatorial; O14 on C15 axial; C18 on C17 equatorial | 8.6 |
| 3 | C1-C2-C3-C4 77°; C2-C3-C4-F5 64°; C16-C17-C18-O19 -61°; C17-C18-O19-C20 -178°; C2 on C3 axial; C4 on C3 equatorial; C10 on C9 equatorial; O14 on C15 axial; C18 on C17 equatorial | 11.1 |
| 4 | C1-C2-C3-C4 -70°; C2-C3-C4-F5 61°; C16-C17-C18-O19 -63°; C17-C18-O19-C20 -180° | 15.2 |
| 5 | C1-C2-C3-C4 -70°; C2-C3-C4-F5 60°; C16-C17-C18-O19 -63°; C17-C18-O19-C20 -178° | 16.1 |

**CC[C@@]1(C(F)(F)F)C[C@H]2[C@@H](C#N)CO[C@@H]2C[C@H]1COC**

| conformer | shape | relative energy (kJ/mol) |
| --- | --- | --- |
| 1 | C1-C2-C3-C4 -57°; C2-C3-C4-F5 -46°; C16-C17-C18-O19 70°; C17-C18-O19-C20 180°; C2 on C3 equatorial; C4 on C3 axial; C10 on C9 equatorial; O14 on C15 equatorial; C18 on C17 axial | 0.0 |
| 2 | C1-C2-C3-C4 59°; C2-C3-C4-F5 47°; C16-C17-C18-O19 -46°; C17-C18-O19-C20 -178°; C2 on C3 equatorial; C4 on C3 axial; C10 on C9 equatorial; O14 on C15 equatorial; C18 on C17 axial | 3.4 |
| 3 | C1-C2-C3-C4 53°; C2-C3-C4-F5 166°; C16-C17-C18-O19 -147°; C17-C18-O19-C20 -178°; C2 on C3 equatorial; C4 on C3 axial; C10 on C9 equatorial; O14 on C15 equatorial; C18 on C17 axial | 4.6 |
| 4 | C1-C2-C3-C4 59°; C2-C3-C4-F5 48°; C16-C17-C18-O19 -43°; C17-C18-O19-C20 -71°; C2 on C3 equatorial; C4 on C3 axial; C10 on C9 equatorial; O14 on C15 equatorial; C18 on C17 axial | 8.1 |

**CC[C@@]1(C(F)(F)F)C[C@H]2[C@H](C#N)CO[C@@H]2C[C@@H]1COC**

| conformer | shape | relative energy (kJ/mol) |
| --- | --- | --- |
| 1 | C1-C2-C3-C4 168°; C2-C3-C4-F5 -59°; C16-C17-C18-O19 68°; C17-C18-O19-C20 -176°; C2 on C3 equatorial; C4 on C3 axial; C10 on C9 equatorial; O14 on C15 equatorial; C18 on C17 equatorial | 0.0 |
| 2 | C1-C2-C3-C4 -60°; C2-C3-C4-F5 -44°; C16-C17-C18-O19 64°; C17-C18-O19-C20 -178°; C2 on C3 equatorial; C4 on C3 axial; C10 on C9 equatorial; O14 on C15 equatorial; C18 on C17 equatorial | 1.5 |
| 3 | C1-C2-C3-C4 171°; C2-C3-C4-F5 66°; C16-C17-C18-O19 168°; C17-C18-O19-C20 176°; C2 on C3 equatorial; C4 on C3 axial; C10 on C9 equatorial; O14 on C15 equatorial; C18 on C17 equatorial | 2.9 |
| 4 | C1-C2-C3-C4 -61°; C2-C3-C4-F5 -44°; C16-C17-C18-O19 164°; C17-C18-O19-C20 179°; C2 on C3 equatorial; C4 on C3 axial; C10 on C9 equatorial; O14 on C15 equatorial; C18 on C17 equatorial | 5.0 |
| 5 | C1-C2-C3-C4 170°; C2-C3-C4-F5 -57°; C16-C17-C18-O19 62°; C17-C18-O19-C20 80°; C2 on C3 equatorial; C4 on C3 axial; C10 on C9 equatorial; O14 on C15 equatorial; C18 on C17 equatorial | 7.0 |

**CC[C@@]1(C(F)(F)F)CCC[C@@](Cc2nnon2)(OC)C1**

| conformer | shape | relative energy (kJ/mol) |
| --- | --- | --- |
| 1 | C1-C2-C3-C4 72°; C2-C3-C4-F5 -67°; C10-C11-C12-C13 -59°; C11-C12-C13-N14 82°; C10-C11-O18-C19 -50°; C2 on C3 axial; C4 on C3 equatorial; C12 on C11 equatorial; O18 on C11 axial | 0.0 |
| 2 | C1-C2-C3-C4 -57°; C2-C3-C4-F5 -51°; C10-C11-C12-C13 172°; C11-C12-C13-N14 82°; C10-C11-O18-C19 -54°; C2 on C3 axial; C4 on C3 equatorial; C12 on C11 equatorial; O18 on C11 axial | 0.0 |
| 3 | C1-C2-C3-C4 -60°; C2-C3-C4-F5 -171°; C10-C11-C12-C13 -54°; C11-C12-C13-N14 88°; C10-C11-O18-C19 -176°; C2 on C3 axial; C4 on C3 equatorial; C12 on C11 equatorial; O18 on C11 axial | 2.9 |
| 4 | C1-C2-C3-C4 -75°; C2-C3-C4-F5 -177°; C10-C11-C12-C13 -55°; C11-C12-C13-N14 -82°; C10-C11-O18-C19 -47°; C2 on C3 axial; C4 on C3 equatorial; C12 on C11 equatorial; O18 on C11 axial | 3.8 |
| 5 | C1-C2-C3-C4 56°; C2-C3-C4-F5 -71°; C10-C11-C12-C13 -162°; C11-C12-C13-N14 76°; C10-C11-O18-C19 -170°; C2 on C3 axial; C4 on C3 equatorial; C12 on C11 equatorial; O18 on C11 axial | 8.3 |